Relaxed molecules, calculated positions (Å). Atoms in the order of the SMILES, hydrogens last

atom,x (Å),y (Å),z (Å)
N1,2.00,-0.59,-0.08
C2,0.70,-0.11,-0.07
C3,-0.47,-0.83,0.27
C4,-1.48,0.07,0.03
Cl5,-3.17,-0.07,0.22
N6,-0.92,1.21,-0.40
N7,0.43,1.13,-0.47
H8,2.67,0.16,-0.15
H9,2.21,-1.19,0.71
H10,-0.57,-1.85,0.60
H11,-1.39,2.07,-0.65

Bonds of each atom but hydrogen, with their lengths:
N1: C2 1.39, H8 1.01, H9 1.01
C2: N1 1.39, C3 1.42, N7 1.33
C3: C2 1.42, C4 1.37, H10 1.08
C4: C3 1.37, Cl5 1.71, N6 1.34
Cl5: C4 1.71
N6: C4 1.34, N7 1.35, H11 1.01
N7: C2 1.33, N6 1.35

Aromatic bonds: C2:C3, C2:N7, C3:C4, C4:N6, N6:N7

SMILES: Nc1cc(Cl)[nH]n1

---

atom,x (Å),y (Å),z (Å)
C1,0.18,2.61,-0.33
C2,-0.38,1.45,-0.67
C3,-1.85,1.18,-0.49
C4,0.43,0.32,-1.24
C5,0.39,-0.92,-0.38
N6,-0.11,-2.03,-0.74
C7,1.00,-0.77,0.99
C8,0.84,-1.87,2.04
O9,1.20,-1.68,3.17
O10,0.32,-3.03,1.65
H11,-0.41,3.42,0.08
H12,1.24,2.78,-0.46
H13,-2.02,0.34,0.18
H14,-2.36,2.05,-0.09
H15,-2.31,0.91,-1.45
H16,1.47,0.64,-1.35
H17,0.06,0.05,-2.23
H18,-0.48,-2.00,-1.68
H19,2.08,-0.62,0.87
H20,0.64,0.15,1.45
H21,0.06,-2.96,0.70

Bonds of each atom but hydrogen, with their lengths:
C1: C2 1.33, H11 1.08, H12 1.08
C2: C1 1.33, C3 1.51, C4 1.50
C3: C2 1.51, H13 1.09, H14 1.08, H15 1.10
C4: C2 1.50, C5 1.51, H16 1.09, H17 1.09
C5: C4 1.51, N6 1.27, C7 1.51
N6: C5 1.27, H18 1.01
C7: C5 1.51, C8 1.53, H19 1.10, H20 1.09
C8: C7 1.53, O9 1.20, O10 1.33
O9: C8 1.20
O10: C8 1.33, H21 0.99

Double bonds: C1=C2, C5=N6, C8=O9

SMILES: C=C(C)CC(=N)CC(=O)O

---

atom,x (Å),y (Å),z (Å)
O1,-2.21,-3.99,0.11
C2,-1.15,-4.52,0.30
O3,-0.90,-5.80,-0.04
C4,0.05,-3.89,0.93
C5,-0.14,-2.43,1.18
C6,0.74,-1.50,0.81
C7,0.48,-0.07,1.11
O8,-0.48,0.36,1.71
O9,1.47,0.70,0.62
C10,1.31,2.12,0.82
C11,0.51,2.72,-0.31
C12,1.14,3.16,-1.47
C13,0.37,3.69,-2.49
N14,-0.96,3.81,-2.43
C15,-1.55,3.38,-1.31
C16,-0.87,2.84,-0.23
H17,-1.72,-6.14,-0.44
H18,0.92,-4.08,0.31
H19,0.22,-4.42,1.87
H20,-1.04,-2.12,1.70
H21,1.65,-1.73,0.28
H22,0.83,2.29,1.78
H23,2.32,2.51,0.83
H24,2.22,3.09,-1.57
H25,0.84,4.04,-3.40
H26,-2.63,3.48,-1.28
H27,-1.40,2.50,0.64

Bonds of each atom but hydrogen, with their lengths:
O1: C2 1.20
C2: O1 1.20, O3 1.35, C4 1.49
O3: C2 1.35, H17 0.97
C4: C2 1.49, C5 1.49, H18 1.09, H19 1.09
C5: C4 1.49, C6 1.33, H20 1.08
C6: C5 1.33, C7 1.48, H21 1.08
C7: C6 1.48, O8 1.21, O9 1.35
O8: C7 1.21
O9: C7 1.35, C10 1.44
C10: O9 1.44, C11 1.51, H22 1.09, H23 1.08
C11: C10 1.51, C12 1.39, C16 1.39
C12: C11 1.39, C13 1.38, H24 1.09
C13: C12 1.38, N14 1.34, H25 1.08
N14: C13 1.34, C15 1.34
C15: N14 1.34, C16 1.39, H26 1.09
C16: C11 1.39, C15 1.39, H27 1.07

Double bonds: O1=C2, C5=C6, C7=O8
Aromatic bonds: C11:C12, C11:C16, C12:C13, C13:N14, N14:C15, C15:C16

SMILES: O=C(O)C/C=C/C(=O)OCc1ccncc1

---

atom,x (Å),y (Å),z (Å)
O1,1.16,-0.40,1.40
C2,0.26,0.03,0.72
C3,-1.15,-0.50,0.74
C4,-1.19,-1.94,1.18
F5,-2.48,-2.33,1.30
F6,-0.61,-2.71,0.22
N7,0.42,1.17,-0.10
C8,1.22,1.10,-1.05
N9,1.45,2.30,-1.90
O10,0.83,3.31,-1.65
O11,2.27,2.13,-2.79
H12,-1.72,0.11,1.44
H13,-1.62,-0.40,-0.24
H14,-0.67,-2.13,2.12
H15,1.83,0.26,-1.38

Bonds of each atom but hydrogen, with their lengths:
O1: C2 1.21
C2: O1 1.21, C3 1.51, N7 1.41
C3: C2 1.51, C4 1.51, H12 1.09, H13 1.09
C4: C3 1.51, F5 1.35, F6 1.36, H14 1.09
F5: C4 1.35
F6: C4 1.36
N7: C2 1.41, C8 1.24
C8: N7 1.24, N9 1.49, H15 1.09
N9: C8 1.49, O10 1.21, O11 1.22
O10: N9 1.21
O11: N9 1.22

Double bonds: O1=C2, N7=C8, N9=O10

SMILES: O=C(CC(F)F)/N=C/[N+](=O)[O-]

---

atom,x (Å),y (Å),z (Å)
N1,-1.09,-2.94,-4.75
C2,-0.45,-2.21,-4.12
C3,0.35,-1.31,-3.35
C4,0.02,-0.96,-2.10
C5,0.81,-0.04,-1.32
C6,0.56,0.36,-0.05
C7,-0.58,-0.05,0.74
C8,-0.84,0.35,2.00
B9,-0.02,1.31,2.91
O10,-0.45,1.66,4.16
O11,1.16,1.85,2.49
H12,1.24,-0.92,-3.83
H13,-0.88,-1.38,-1.67
H14,1.70,0.34,-1.80
H15,1.24,1.05,0.41
H16,-1.28,-0.74,0.27
H17,-1.75,-0.06,2.44
H18,-1.28,1.26,4.40
H19,1.54,2.42,3.17

Bonds of each atom but hydrogen, with their lengths:
N1: C2 1.16
C2: N1 1.16, C3 1.43
C3: C2 1.43, C4 1.34, H12 1.08
C4: C3 1.34, C5 1.44, H13 1.08
C5: C4 1.44, C6 1.35, H14 1.08
C6: C5 1.35, C7 1.45, H15 1.07
C7: C6 1.45, C8 1.35, H16 1.09
C8: C7 1.35, B9 1.56, H17 1.09
B9: C8 1.56, O10 1.37, O11 1.36
O10: B9 1.37, H18 0.95
O11: B9 1.36, H19 0.97

Double bonds: C3=C4, C5=C6, C7=C8
Triple bond: N1#C2

SMILES: N#C/C=C/C=C\C=C/B(O)O

---

atom,x (Å),y (Å),z (Å)
C1,-1.22,1.91,1.82
C2,-0.54,1.51,0.75
C3,0.95,1.68,0.65
O4,1.58,0.49,0.19
C5,1.50,-0.54,1.09
C6,1.22,-1.78,0.71
O7,0.93,-2.10,-0.58
C8,0.58,-3.46,-0.76
C9,-1.21,0.84,-0.42
C10,-1.07,1.60,-1.71
O11,-0.55,2.67,-1.86
O12,-1.62,0.91,-2.73
H13,-0.71,2.36,2.66
H14,-2.29,1.82,1.87
H15,1.36,1.98,1.63
H16,1.20,2.44,-0.08
H17,1.72,-0.31,2.13
H18,1.24,-2.59,1.43
H19,0.39,-3.60,-1.82
H20,1.39,-4.12,-0.45
H21,-0.32,-3.71,-0.20
H22,-0.78,-0.15,-0.58
H23,-2.27,0.70,-0.23
H24,-1.49,1.46,-3.52

Bonds of each atom but hydrogen, with their lengths:
C1: C2 1.33, H13 1.08, H14 1.07
C2: C1 1.33, C3 1.50, C9 1.51
C3: C2 1.50, O4 1.42, H15 1.10, H16 1.08
O4: C3 1.42, C5 1.37
C5: O4 1.37, C6 1.33, H17 1.09
C6: C5 1.33, O7 1.36, H18 1.08
O7: C6 1.36, C8 1.42
C8: O7 1.42, H19 1.09, H20 1.09, H21 1.09
C9: C2 1.51, C10 1.50, H22 1.09, H23 1.09
C10: C9 1.50, O11 1.20, O12 1.35
O11: C10 1.20
O12: C10 1.35, H24 0.97

Double bonds: C1=C2, C5=C6, C10=O11

SMILES: C=C(CO/C=C\OC)CC(=O)O